Reaction energies (calculated, isolated molecules, 298.15 K, ±0.03 eV)

{"reaction": "O=C(C=CCO)[N+](=O)[O-] + water, O ⇌ O=C(O)C=CCO + O=[NH+][O-]", "type": "hydrolysis of the C(=O)-N bond", "reaction_enthalpy_ev": -0.426, "delta_g_ev": -0.444}
{"reaction": "O=C(C=CCO)[N+](=O)[O-] + 1,3-butadiene, C=CC=C ⇌ O=C(C1CC=CCC1CO)[N+](=O)[O-]", "type": "Diels-Alder reaction with 1,3-butadiene", "reaction_enthalpy_ev": -1.774, "delta_g_ev": -1.087}
{"reaction": "CN(C)c1cc2cccc(Br)c2[nH]1 + chlorine, ClCl ⇌ CN(C)c1cc2ccc(Cl)c(Br)c2[nH]1 + hydrogen chloride, Cl", "type": "chlorination of the aromatic ring", "reaction_enthalpy_ev": -1.199, "delta_g_ev": -1.175}
{"reaction": "CN(C)c1cc2cccc(Br)c2[nH]1 + nitric acid, O[N+](=O)[O-] ⇌ CN(C)c1cc2cc([N+](=O)[O-])cc(Br)c2[nH]1 + water, O", "type": "nitration of the aromatic ring with nitric acid", "reaction_enthalpy_ev": -1.379, "delta_g_ev": -1.318}
{"reaction": "CCCSSCCC + chlorine, ClCl ⇌ CCCSSC(Cl)CC + hydrogen chloride, Cl", "type": "chlorination of a saturated carbon", "reaction_enthalpy_ev": -1.283, "delta_g_ev": -1.263}
{"reaction": "CCCSSCCC + methane, C ⇌ propane, CCC + CCCSSC", "type": "exchange of groups with methane", "reaction_enthalpy_ev": 0.183, "delta_g_ev": 0.077}
{"reaction": "CCC1CC(F)CCC1C(=O)O ⇌ CCC1CCCC(F)C1 + carbon dioxide, O=C=O", "type": "loss of carbon dioxide", "reaction_enthalpy_ev": -0.253, "delta_g_ev": -0.715}
{"reaction": "CCC1CC(F)CCC1C(=O)O + methane, C ⇌ ethane, CC + CC1CC(F)CCC1C(=O)O", "type": "exchange of groups with methane", "reaction_enthalpy_ev": 0.096, "delta_g_ev": 0.067}
{"reaction": "CNC(=O)OCC#N + methane, C ⇌ hydrogen cyanide, C#N + CCOC(=O)NC", "type": "exchange of groups with methane", "reaction_enthalpy_ev": 0.133, "delta_g_ev": 0.125}
{"reaction": "CNC(=O)OCC#N + chlorine, ClCl ⇌ N#CCOC(=O)NCCl + hydrogen chloride, Cl", "type": "chlorination of a saturated carbon", "reaction_enthalpy_ev": -1.268, "delta_g_ev": -1.203}
{"reaction": "CN(C)C(=O)CCC(N)=O + chlorine, ClCl ⇌ CN(C)C(=O)C(Cl)CC(N)=O + hydrogen chloride, Cl", "type": "chlorination of a saturated carbon", "reaction_enthalpy_ev": -1.182, "delta_g_ev": -1.142}
{"reaction": "CN(C)C(=O)CCC(N)=O + methane, C ⇌ CC(=O)N(C)C + CCC(N)=O", "type": "exchange of groups with methane", "reaction_enthalpy_ev": 0.246, "delta_g_ev": 0.080}
{"reaction": "CC(=O)NC1COC(F)C1 + chlorine, ClCl ⇌ O=C(CCl)NC1COC(F)C1 + hydrogen chloride, Cl", "type": "chlorination of a saturated carbon", "reaction_enthalpy_ev": -1.148, "delta_g_ev": -1.100}
{"reaction": "CC(=O)NC1COC(F)C1 + water, O ⇌ acetic acid, CC(=O)O + NC1COC(F)C1", "type": "hydrolysis of the C(=O)-N bond", "reaction_enthalpy_ev": 0.275, "delta_g_ev": 0.214}
{"reaction": "C#Cc1ccccc1C=O + hydroxylamine, NO ⇌ C#Cc1ccccc1C=NO + water, O", "type": "oxime formation", "reaction_enthalpy_ev": -0.576, "delta_g_ev": -0.525}
{"reaction": "C#Cc1ccccc1C=O + nitric acid, O[N+](=O)[O-] ⇌ C#Cc1ccc([N+](=O)[O-])cc1C=O + water, O", "type": "nitration of the aromatic ring with nitric acid", "reaction_enthalpy_ev": -1.227, "delta_g_ev": -1.170}
{"reaction": "O=C1CCO1 + chlorine, ClCl ⇌ O=C1CC(Cl)O1 + hydrogen chloride, Cl", "type": "chlorination of a saturated carbon", "reaction_enthalpy_ev": -1.287, "delta_g_ev": -1.268}
{"reaction": "O=C1CCO1 + chlorine, ClCl ⇌ O=C1OCC1Cl + hydrogen chloride, Cl", "type": "chlorination of a saturated carbon", "reaction_enthalpy_ev": -1.059, "delta_g_ev": -1.046}
{"reaction": "O=C(Cc1ccco1)N=CCc1ccccc1 + chlorine, ClCl ⇌ O=C(Cc1ccco1)N=CCc1cccc(Cl)c1 + hydrogen chloride, Cl", "type": "chlorination of the aromatic ring", "reaction_enthalpy_ev": -1.257, "delta_g_ev": -1.215}
{"reaction": "O=C(Cc1ccco1)N=CCc1ccccc1 + chlorine, ClCl ⇌ O=C(Cc1ccco1)N=CC(Cl)c1ccccc1 + hydrogen chloride, Cl", "type": "chlorination of a saturated carbon", "reaction_enthalpy_ev": -1.170, "delta_g_ev": -1.135}
{"reaction": "O=C(O)CC1CCC(C(F)F)C1=O + methylamine, CN ⇌ CN=C1C(CC(=O)O)CCC1C(F)F + water, O", "type": "imine formation with methylamine", "reaction_enthalpy_ev": -0.013, "delta_g_ev": 0.067}
{"reaction": "O=C(O)CC1CCC(C(F)F)C1=O + hydrogen, [H][H] ⇌ O=C(O)CC1CCC(C(F)F)C1O", "type": "hydrogenation of the C=O bond", "reaction_enthalpy_ev": -0.589, "delta_g_ev": -0.205}
{"reaction": "C#CC(Br)CCCC(=O)O + hydrogen, [H][H] ⇌ C=CC(Br)CCCC(=O)O", "type": "hydrogenation of the C#C bond to C=C", "reaction_enthalpy_ev": -1.874, "delta_g_ev": -1.469}
{"reaction": "C#CC(Br)CCCC(=O)O + hydrogen chloride, Cl ⇌ C#CC(Cl)CCCC(=O)O + hydrogen bromide, Br", "type": "exchange of bromine for chlorine", "reaction_enthalpy_ev": 0.127, "delta_g_ev": 0.109}